Calculated reaction enthalpies from bond strengths (isolated molecules, 298.15 K, bond dissociation enthalpies in kJ/mol, ±3 kJ/mol)

CN(C=CS(C)(=O)=O)Cc1ccc(N)cc1 + O -> CS(=O)(=O)O + C=CN(C)Cc1ccc(N)cc1; broken S-C in CN(C=CS(C)(=O)=O)Cc1ccc(N)cc1 372, O-H in O 496; formed S-O in CS(=O)(=O)O 378, C-H in C=CN(C)Cc1ccc(N)cc1 473; ΔH 868 - 851 = 17 kJ/mol